# Vibrations (computed, gas phase, harmonic)

## CO[C@@]1(S(C)(=O)=O)CCC[C@]2(F)CCO[C@@H](CO)C[C@@H]21, C13H23FO5S

Harmonic vibrations (cm^-1): 42, 66, 78, 101, 126, 143, 165, 169, 189, 191, 201, 211, 218, 238, 242, 255, 270, 298, 300, 314, 323, 358, 369, 383, 417, 429, 436, 474, 488, 504, 519, 529, 552, 573, 603, 662, 720, 734, 786, 819, 831, 852, 900, 907, 924, 945, 964, 971, 975, 981, 995, 1012, 1058, 1064, 1084, 1099, 1104, 1108, 1117, 1146, 1154, 1164, 1180, 1189, 1194, 1201, 1212, 1233, 1248, 1265, 1272, 1286, 1304, 1322, 1332, 1342, 1347, 1352, 1368, 1377, 1383, 1389, 1395, 1399, 1413, 1417, 1430, 1446, 1455, 1457, 1472, 1479, 1481, 1487, 1500, 1507, 1508, 1511, 1515, 1535, 3006, 3009, 3026, 3037, 3050, 3055, 3056, 3060, 3063, 3070, 3087, 3093, 3105, 3108, 3109, 3114, 3119, 3127, 3137, 3149, 3171, 3196, 3819
Zero-point energy: 9.970 eV
Entropy at 298.15 K (vibrations below 60 cm^-1 counted as 60): 591.7 J/(mol K)
Rotational constants (GHz): 0.414, 0.308, 0.224

## CC(C)/C=C\n1cc(O[C@@](O)(CF)Cc2ncncn2)cn1, C14H18FN5O2

Harmonic vibrations (cm^-1): 8, 27, 33, 43, 48, 67, 83, 103, 119, 146, 165, 175, 190, 212, 231, 254, 284, 312, 322, 328, 343, 350, 362, 390, 418, 467, 489, 535, 553, 597, 624, 649, 665, 674, 687, 708, 742, 750, 771, 792, 797, 856, 870, 876, 882, 930, 938, 956, 967, 976, 978, 986, 1001, 1017, 1041, 1046, 1070, 1092, 1134, 1138, 1143, 1171, 1176, 1185, 1197, 1202, 1209, 1243, 1268, 1278, 1299, 1314, 1323, 1336, 1362, 1372, 1402, 1405, 1414, 1420, 1425, 1426, 1445, 1467, 1482, 1486, 1494, 1498, 1503, 1505, 1510, 1518, 1593, 1614, 1619, 1719, 3030, 3033, 3056, 3073, 3081, 3104, 3110, 3112, 3121, 3142, 3146, 3153, 3194, 3197, 3222, 3284, 3296, 3627
Zero-point energy: 8.758 eV
Entropy at 298.15 K (vibrations below 60 cm^-1 counted as 60): 628.6 J/(mol K)
Rotational constants (GHz): 0.447, 0.134, 0.126